Computed enthalpies of isomers of C12H14O2 (gas phase, 298.15 K, ±1 kJ/mol)

isomer: ΔH relative to the lowest isomer listed (kJ/mol)
- COC(=O)[C@@H]1CC[C@H]1c1ccccc1: 0
- COC(=O)[C@@H]1CC[C@@H]1c1ccccc1: 1